## Calculated effects of one substituent (gas phase, 298.15 K, machine-learned potential, ±0.7 kcal/mol)

### Bond dissociation enthalpy

substituent: molecule, product, bond dissociation enthalpy (kcal/mol)
- H: CC(C)CNS(=O)(=O)c1ccccc1, CC(C)CNS(=O)(=O)c1[c]cccc1 + [H], 114.2
- acetyl: CC(=O)c1cccc(S(=O)(=O)NCC(C)C)c1, CC(=O)c1cc[c]c(S(=O)(=O)NCC(C)C)c1 + [H], 114.3
- methoxycarbonyl: COC(=O)c1cccc(S(=O)(=O)NCC(C)C)c1, COC(=O)c1cc[c]c(S(=O)(=O)NCC(C)C)c1 + [H], 114.4
- carbamoyl: CC(C)CNS(=O)(=O)c1cccc(C(N)=O)c1, CC(C)CNS(=O)(=O)c1[c]ccc(C(N)=O)c1 + [H], 114.4
- ethyl: CCc1cccc(S(=O)(=O)NCC(C)C)c1, CCc1cc[c]c(S(=O)(=O)NCC(C)C)c1 + [H], 114.5
- tert-butyl: CC(C)CNS(=O)(=O)c1cccc(C(C)(C)C)c1, CC(C)CNS(=O)(=O)c1[c]ccc(C(C)(C)C)c1 + [H], 114.6
- cyano: CC(C)CNS(=O)(=O)c1cccc(C#N)c1, CC(C)CNS(=O)(=O)c1[c]ccc(C#N)c1 + [H], 114.8
- methylsulfonyl: CC(C)CNS(=O)(=O)c1cccc(S(C)(=O)=O)c1, CC(C)CNS(=O)(=O)c1[c]ccc(S(C)(=O)=O)c1 + [H], 114.9
- bromo: CC(C)CNS(=O)(=O)c1cccc(Br)c1, CC(C)CNS(=O)(=O)c1[c]ccc(Br)c1 + [H], 115.0
- methylthio: CSc1cccc(S(=O)(=O)NCC(C)C)c1, CSc1cc[c]c(S(=O)(=O)NCC(C)C)c1 + [H], 115.0
- chloro: CC(C)CNS(=O)(=O)c1cccc(Cl)c1, CC(C)CNS(=O)(=O)c1[c]ccc(Cl)c1 + [H], 115.0
- hydroxy: CC(C)CNS(=O)(=O)c1cccc(O)c1, CC(C)CNS(=O)(=O)c1[c]ccc(O)c1 + [H], 115.3

substituent: molecule, product, bond dissociation enthalpy (kcal/mol)
- vinyl: C=CCOCOCC(F)F, C=C[CH]OCOCC(F)F + [H], 81.3
- 4-aminophenyl: Nc1ccc(COCOCC(F)F)cc1, Nc1ccc([CH]OCOCC(F)F)cc1 + [H], 86.0
- cyclobutyl: FC(F)COCOCC1CCC1, FC(F)COCO[CH]C1CCC1 + [H], 95.1
- mercapto: FC(F)COCOCS, FC(F)COCO[CH]S + [H], 95.4
- methylsulfonyl: CS(=O)(=O)COCOCC(F)F, CS(=O)(=O)[CH]OCOCC(F)F + [H], 96.2
- H: COCOCC(F)F, [CH2]OCOCC(F)F + [H], 97.4
- phenoxy: FC(F)COCOCOc1ccccc1, FC(F)COCO[CH]Oc1ccccc1 + [H], 98.9

### Oxime formation with NO

substituent: molecule, product, reaction enthalpy (kcal/mol)
- nitro: O=C(C[N+](=O)[O-])c1cccc(S)c1, O=[N+]([O-])CC(=NO)c1cccc(S)c1 + O, -11.6
- carboxy: O=C(O)CC(=O)c1cccc(S)c1, O=C(O)CC(=NO)c1cccc(S)c1 + O, -10.7
- phenyl: O=C(Cc1ccccc1)c1cccc(S)c1, ON=C(Cc1ccccc1)c1cccc(S)c1 + O, -10.7
- methoxy: COCC(=O)c1cccc(S)c1, COCC(=NO)c1cccc(S)c1 + O, -10.5
- benzyl: O=C(CCc1ccccc1)c1cccc(S)c1, ON=C(CCc1ccccc1)c1cccc(S)c1 + O, -10.2
- isopropyl: CC(C)CC(=O)c1cccc(S)c1, CC(C)CC(=NO)c1cccc(S)c1 + O, -10.0
- H: CC(=O)c1cccc(S)c1, CC(=NO)c1cccc(S)c1 + O, -10.0
- ethyl: CCCC(=O)c1cccc(S)c1, CCCC(=NO)c1cccc(S)c1 + O, -9.8
- methyl: CCC(=O)c1cccc(S)c1, CCC(=NO)c1cccc(S)c1 + O, -9.4
- acetoxy: CC(=O)OCC(=O)c1cccc(S)c1, CC(=O)OCC(=NO)c1cccc(S)c1 + O, -9.1
- hydroxy: O=C(CO)c1cccc(S)c1, OCC(=NO)c1cccc(S)c1 + O, -7.3
- amino: NCC(=O)c1cccc(S)c1, NCC(=NO)c1cccc(S)c1 + O, -7.3